A distorted molecule: calculated forces (eV/Å, ±0.009) and positions (Å); atoms in the order of the SMILES, hydrogens last

## CC(=O)O/C=C/OCC=O

Energy above the relaxed shape: 1.970 eV

18
forces, positions
C 0.119 -2.837 8.742 2.985 -0.769 1.984
C -1.572 0.563 -2.084 1.573 -0.710 1.832
O 0.781 -0.032 0.267 0.589 -1.027 2.444
O -1.668 0.520 -1.104 1.540 -0.167 0.588
C -0.024 0.103 -0.143 0.286 0.004 0.023
C -0.053 0.016 -0.008 0.236 0.607 -1.164
O 0.003 0.007 -0.037 -0.885 0.863 -1.883
C 0.003 -0.016 -0.023 -2.097 0.430 -1.307
C 0.003 0.007 0.021 -3.205 0.809 -2.258
O -0.005 -0.001 0.001 -4.355 0.513 -2.061
H 1.047 -1.657 -1.618 3.483 -1.619 1.699
H 1.196 2.396 -0.651 3.526 0.078 2.156
H 0.167 0.922 -3.357 2.994 -1.147 3.340
H 0.012 0.001 -0.010 -0.544 -0.370 0.599
H -0.002 0.000 -0.002 1.128 0.954 -1.661
H 0.000 0.000 0.007 -2.100 -0.654 -1.158
H -0.003 0.007 0.010 -2.270 0.911 -0.339
H 0.000 -0.002 -0.010 -2.886 1.381 -3.144